# Deprotonation enthalpies of CC1CN(CN)CCO1, calculated (isolated molecules, 298.15 K, ±0.5 kcal/mol)

ion formed: atom; deprotonation enthalpy (kcal/mol)
CC1CN(C[NH-])CCO1: N; 387.5